Deprotonation enthalpies (calculated, gas phase, 298.15 K, ±0.5 kcal/mol)

C#Cc1cscc1C(C)C

ion formed	atom	deprotonation enthalpy (kcal/mol)
[C-]#Cc1cscc1C(C)C	C	368.7

NC(=O)C1CCCC(Br)N1

ion formed	atom	deprotonation enthalpy (kcal/mol)
[NH-]C(=O)C1CCCC(Br)N1	N	356.5

CSCN(C)C(=O)CNC(C)=O

ion formed	atom	deprotonation enthalpy (kcal/mol)
CSCN(C)C(=O)C[N-]C(C)=O	N	352.9
CSCN(C)C(=O)[CH-]NC(C)=O	C	356.7
[CH2-]C(=O)NCC(=O)N(C)CSC	C	372.9

COC(=O)C1CCCCC1C(F)(F)F

ion formed	atom	deprotonation enthalpy (kcal/mol)
COC(=O)[C-]1CCCCC1C(F)(F)F	C	362.8

O=C(NCC(F)(F)F)OCCl

ion formed	atom	deprotonation enthalpy (kcal/mol)
O=C([N-]CC(F)(F)F)OCCl	N	339.8

C=Cc1cccc(S)c1

ion formed	atom	deprotonation enthalpy (kcal/mol)
C=Cc1cccc([S-])c1	S	337.7

O=C(O)CNS(=O)(=O)c1cccc(F)c1

ion formed	atom	deprotonation enthalpy (kcal/mol)
O=C([O-])CNS(=O)(=O)c1cccc(F)c1	O	323.7
O=C(O)C[N-]S(=O)(=O)c1cccc(F)c1	N	326.4
O=C(O)[CH-]NS(=O)(=O)c1cccc(F)c1	C	346.1

C=CCOC(=O)Cc1ccco1

ion formed	atom	deprotonation enthalpy (kcal/mol)
C=CCOC(=O)[CH-]c1ccco1	C	350.4

NC(=O)CS(=O)(=O)NCC=O

ion formed	atom	deprotonation enthalpy (kcal/mol)
NC(=O)CS(=O)(=O)[N-]CC=O	N	333.0
NC(=O)CS(=O)(=O)N[CH-]C=O	C	333.9
[NH-]C(=O)CS(=O)(=O)NCC=O	N	337.1
NC(=O)[CH-]S(=O)(=O)NCC=O	C	339.8